Bonds broken and formed, computed (gas phase, 298.15 K, bond dissociation enthalpies in kJ/mol, machine-learned potential, ±2 kJ/mol)

Cc1ccc(C(=O)CCl)cc1 + [H][H] → Cc1ccc(C=O)cc1 + CCl: ΔH -27.6 kJ/mol
  broken: C-C in Cc1ccc(C(=O)CCl)cc1 331.7, H-H in [H][H] 435.4
  formed: C-H in Cc1ccc(C=O)cc1 379.9, C-H in CCl 414.8